Dissociation curves (computed, gas phase, molecules kept rigid in the shapes that they have in contact, zero with the same shapes far apart, ±0.004 eV)

**c1ccoc1 and OC=O, O···H**

distance (Å)  interaction energy (eV)
1.46          -0.052
1.66          -0.265
1.86          -0.310
2.06          -0.287
2.26          -0.244
2.56          -0.179
2.86          -0.127
3.36          -0.073
3.86          -0.043
4.86          -0.018
5.86          -0.008
7.86          -0.003

**[SiH3][C@@H]1CCN=N1 and COC=O, C···O**

distance (Å)  interaction energy (eV)
2.75          -0.124
2.95          -0.217
3.15          -0.238
3.35          -0.226
3.55          -0.201
3.85          -0.161
4.15          -0.125
4.65          -0.082
5.15          -0.055
6.15          -0.025
7.15          -0.013
9.15          -0.005

**C=COCCl and COC, Cl···O**

distance (Å)  interaction energy (eV)
3.20          -0.123
3.40          -0.186
3.60          -0.201
3.80          -0.192
4.00          -0.172
4.30          -0.136
4.60          -0.104
5.10          -0.064
5.60          -0.040
6.60          -0.017
7.60          -0.008
9.60          -0.003

**C1=C(C2CC2)C1 and C#C, C···C**

distance (Å)  interaction energy (eV)
3.13          -0.064
3.33          -0.099
3.53          -0.107
3.73          -0.102
3.93          -0.092
4.23          -0.074
4.53          -0.057
5.03          -0.036
5.53          -0.023
6.53          -0.010
7.53          -0.005
9.53          -0.001

**CS[C@@H](C)Cl and ClC(Cl)Cl, Cl···Cl**

distance (Å)  interaction energy (eV)
3.55          -0.124
3.75          -0.209
3.95          -0.229
4.15          -0.218
4.35          -0.194
4.65          -0.153
4.95          -0.117
5.45          -0.073
5.95          -0.047
6.95          -0.021
7.95          -0.010
9.95          -0.004

**O/N=C/C[SiH3] and Br, N···Br**

distance (Å)  interaction energy (eV)
2.89          -0.135
3.09          -0.270
3.29          -0.300
3.49          -0.283
3.69          -0.247
3.99          -0.187
4.29          -0.136
4.79          -0.077
5.29          -0.045
6.29          -0.017
7.29          -0.007
9.29          -0.002